Calculated isomers (gas phase, 298.15 K)

C8H12O3 (±0.9 kJ/mol)

isomer: relative enthalpy (kJ/mol)
C=CCCO/C=C\C(=O)OC: 19.1
C=CCCO/C=C/C(=O)OC: 0.0

C11H15NO (±1 kJ/mol)

CO/C(C)=N/CCc1ccccc1: 0.0
CO/C(C)=N\CCc1ccccc1: 18.0

C13H24N6O3S (±1.4 kJ/mol)

CC(=O)CC(C)(C)[C@H]1[C@@H](CCO)CN[C@@]1(NN)Oc1nnns1: 5.6
CC(=O)CC(C)(C)[C@H]1[C@H](CCO)CN[C@]1(NN)Oc1nnns1: 9.3
CC(=O)CC(C)(C)[C@H]1[C@H](CCO)CN[C@@]1(NN)Oc1nnns1: 0.0
CC(=O)CC(C)(C)[C@H]1[C@@H](CCO)CN[C@]1(NN)Oc1nnns1: 17.8

C9H10N2O (±2 kJ/mol)

C#CCc1ccc(NC(C)=O)[nH]1: 198.2
CC[C@](O)(C#N)c1ccncc1: 114.6
c1coc(CCn2cccn2)c1: 184.4
CCc1cc(-c2ccco2)n[nH]1: 157.6
CCc1ccc2nc(O)[nH]c2c1: 0.0
CC(=O)N[C@@H]1C=C[C@H](C#N)C=C1: 136.2

C12H18Cl2Si (±3 kJ/mol)

C[Si](C)(C)[C@H](Cl)CCc1ccc(Cl)cc1: 0.0
C[Si](C)(C)CC[C@H](Cl)c1ccc(Cl)cc1: 2.3

C10H18BNO6 (±1.2 kJ/mol)

COC(=O)[C@]1([N+](=O)[O-])CCCCCC[C@H]1B(O)O: 0.0
COC(=O)[C@]1([N+](=O)[O-])CCCCCC[C@@H]1B(O)O: 4.3